## Calculated conformers (isolated molecules, atoms numbered as in the SMILES, hydrogens last, ±0.004 eV)

### COC(=O)c1ccc2ccc(C(C)=O)cc2n1

conformer  shape                                                    ΔE (eV)
1          C1-O2-C3-O4 0°; O2-C3-C5-C6 180°; C10-C11-C12-C13 -180°  0.000
2          C1-O2-C3-O4 0°; O2-C3-C5-C6 1°; C10-C11-C12-C13 -180°    0.060
3          C1-O2-C3-O4 0°; O2-C3-C5-C6 -180°; C10-C11-C12-C13 0°    0.065
4          C1-O2-C3-O4 0°; O2-C3-C5-C6 1°; C10-C11-C12-C13 0°       0.138

### COC(=O)c1ccc2ccc(C(C)C)nc2c1

conformer  shape                                                     ΔE (eV)
1          C1-O2-C3-O4 0°; O2-C3-C5-C6 180°; C10-C11-C12-C13 -119°   0.000
2          C1-O2-C3-O4 0°; O2-C3-C5-C6 -180°; C10-C11-C12-C13 -143°  0.005
3          C1-O2-C3-O4 0°; O2-C3-C5-C6 -180°; C10-C11-C12-C13 62°    0.015
4          C1-O2-C3-O4 0°; O2-C3-C5-C6 0°; C10-C11-C12-C13 -118°     0.019
5          C1-O2-C3-O4 0°; O2-C3-C5-C6 0°; C10-C11-C12-C13 62°       0.034

### COC(=O)c1ccc2ccc(C(N)=O)cc2n1

conformer  shape                                                                          ΔE (eV)
1          C1-O2-C3-O4 0°; O2-C3-C5-C6 178°; C10-C11-C12-N13 163°; C11-C12-N13-H25 -173°  0.000
2          C1-O2-C3-O4 0°; O2-C3-C5-C6 179°; C10-C11-C12-N13 20°; C11-C12-N13-H25 172°    0.056
3          C1-O2-C3-O4 0°; O2-C3-C5-C6 -2°; C10-C11-C12-N13 -163°; C11-C12-N13-H25 174°   0.058

### COC(=O)c1ccc2ccc(C)cc2n1

conformer  shape                               ΔE (eV)
1          C1-O2-C3-O4 0°; O2-C3-C5-C6 -178°   0.000
2          C1-O2-C3-O4 0°; O2-C3-C5-C6 3°      0.063
3          C1-O2-C3-O4 0°; O2-C3-C5-C6 3°      0.090
4          C1-O2-C3-O4 166°; O2-C3-C5-C6 144°  0.310

### COC(=O)c1ccc2ccc(C)nc2c1

conformer  shape                             ΔE (eV)
1          C1-O2-C3-O4 0°; O2-C3-C5-C6 180°  0.000
2          C1-O2-C3-O4 0°; O2-C3-C5-C6 0°    0.020

### COC(=O)c1ccc2ccc(C=O)nc2c1

conformer  shape                                                    ΔE (eV)
1          C1-O2-C3-O4 0°; O2-C3-C5-C6 179°; C10-C11-C12-O13 1°     0.000
2          C1-O2-C3-O4 0°; O2-C3-C5-C6 -1°; C10-C11-C12-O13 0°      0.020
3          C1-O2-C3-O4 0°; O2-C3-C5-C6 179°; C10-C11-C12-O13 -180°  0.220
4          C1-O2-C3-O4 0°; O2-C3-C5-C6 0°; C10-C11-C12-O13 -179°    0.250